Conformers, calculated (isolated molecules, atoms numbered as in the SMILES, hydrogens last, ±0.004 eV)

**C#C/C=C(\O)CCN**

conformer  shape                                                                                                      energy above the lowest (eV)
1          C3-C4-O5-H11 1°; C3-C4-C6-C7 110°; C4-C6-C7-N8 -66°; C6-C7-N8-H16 -179°                                    0.000
2          C3-C4-O5-H11 -169°; C3-C4-C6-C7 132°; C4-C6-C7-N8 67°; C6-C7-N8-H16 -167°; hydrogen bond O5-H···N8 1.85 Å  0.005
3          C3-C4-O5-H11 1°; C3-C4-C6-C7 113°; C4-C6-C7-N8 -63°; C6-C7-N8-H16 59°                                      0.008
4          C3-C4-O5-H11 0°; C3-C4-C6-C7 113°; C4-C6-C7-N8 179°; C6-C7-N8-H16 58°                                      0.041
5          C3-C4-O5-H11 0°; C3-C4-C6-C7 110°; C4-C6-C7-N8 71°; C6-C7-N8-H16 62°                                       0.044

**C#C/C=C(/O)CCO**

conformer  shape                                                                                                      energy above the lowest (eV)
1          C3-C4-O5-H11 168°; C3-C4-C6-C7 -126°; C4-C6-C7-O8 -67°; C6-C7-O8-H16 170°; hydrogen bond O5-H···O8 1.88 Å  0.000
2          C3-C4-O5-H11 1°; C3-C4-C6-C7 -117°; C4-C6-C7-O8 -73°; C6-C7-O8-H16 51°                                     0.091
3          C3-C4-O5-H11 -1°; C3-C4-C6-C7 101°; C4-C6-C7-O8 -69°; C6-C7-O8-H16 48°                                     0.105
4          C3-C4-O5-H11 0°; C3-C4-C6-C7 107°; C4-C6-C7-O8 178°; C6-C7-O8-H16 -180°                                    0.146

**C#C/C=C(\O)CCO**

conformer  shape                                                                     energy above the lowest (eV)
1          C3-C4-O5-H11 0°; C3-C4-C6-C7 -121°; C4-C6-C7-O8 -74°; C6-C7-O8-H16 53°    0.000
2          C3-C4-O5-H11 -1°; C3-C4-C6-C7 -15°; C4-C6-C7-O8 -67°; C6-C7-O8-H16 56°    0.055
3          C3-C4-O5-H11 1°; C3-C4-C6-C7 -119°; C4-C6-C7-O8 67°; C6-C7-O8-H16 -171°   0.057
4          C3-C4-O5-H11 -1°; C3-C4-C6-C7 -118°; C4-C6-C7-O8 180°; C6-C7-O8-H16 177°  0.058
5          C3-C4-O5-H11 0°; C3-C4-C6-C7 116°; C4-C6-C7-O8 177°; C6-C7-O8-H16 68°     0.070